Computed conformers (isolated molecules, atoms numbered as in the SMILES, hydrogens last, ±0.1 kcal/mol)

**CC(=O)N[C@@H]1OC[C@@H](C(C)=O)CN[C@H]1C(C)(C)C**

conformer: shape | ΔE (kcal/mol)
- 1: C1-C2-N4-C5 -179°; C2-N4-C5-O6 -90°; C7-C8-C9-C10 -50°; N13-C14-C15-C16 176° | 0.00
- 2: C1-C2-N4-C5 173°; C2-N4-C5-O6 -98°; C7-C8-C9-C10 -142°; N13-C14-C15-C16 55° | 2.05
- 3: C1-C2-N4-C5 -1°; C2-N4-C5-O6 -74°; C7-C8-C9-C10 95°; N13-C14-C15-C16 -65° | 3.36
- 4: C1-C2-N4-C5 170°; C2-N4-C5-O6 -99°; C7-C8-C9-C10 -145°; N13-C14-C15-C16 -65° | 3.60

**C=CCC[C@@H](C=C)c1ccc(C#N)cc1**

- 1: C1-C2-C3-C4 125°; C2-C3-C4-C5 -63°; C3-C4-C5-C6 176°; C4-C5-C6-C7 3°; C4-C5-C8-C9 -67° | 0.00
- 2: C1-C2-C3-C4 120°; C2-C3-C4-C5 -61°; C3-C4-C5-C6 175°; C4-C5-C6-C7 130°; C4-C5-C8-C9 125° | 0.06
- 3: C1-C2-C3-C4 -120°; C2-C3-C4-C5 66°; C3-C4-C5-C6 66°; C4-C5-C6-C7 -117°; C4-C5-C8-C9 125° | 0.60
- 4: C1-C2-C3-C4 -116°; C2-C3-C4-C5 -177°; C3-C4-C5-C6 176°; C4-C5-C6-C7 3°; C4-C5-C8-C9 -69° | 0.71
- 5: C1-C2-C3-C4 118°; C2-C3-C4-C5 179°; C3-C4-C5-C6 177°; C4-C5-C6-C7 -115°; C4-C5-C8-C9 -58° | 1.01

**CSc1cccc(CCC#N)c1**

- 1: C1-S2-C3-C4 0°; C6-C7-C8-C9 -88°; C7-C8-C9-C10 179° | 0.00
- 2: C1-S2-C3-C4 1°; C6-C7-C8-C9 89°; C7-C8-C9-C10 -66° | 0.02
- 3: C1-S2-C3-C4 -132°; C6-C7-C8-C9 94°; C7-C8-C9-C10 63° | 0.11

**CCc1ccc(CO)c(Nc2cc(O)ns2)c1**

- 1: C1-C2-C3-C4 -95°; C5-C6-C7-O8 -125°; C6-C7-O8-H27 58°; C6-C9-N10-C11 155°; C9-N10-C11-C12 176°; hydrogen bond N10-H···O8 2.05 Å | 0.00
- 2: C1-C2-C3-C4 97°; C5-C6-C7-O8 -125°; C6-C7-O8-H27 59°; C6-C9-N10-C11 158°; C9-N10-C11-C12 171°; hydrogen bond N10-H···O8 2.04 Å | 0.17
- 3: C1-C2-C3-C4 8°; C5-C6-C7-O8 124°; C6-C7-O8-H27 -59°; C6-C9-N10-C11 -160°; C9-N10-C11-C12 23°; hydrogen bond N10-H···O8 2.05 Å | 1.07
- 4: C1-C2-C3-C4 86°; C5-C6-C7-O8 -123°; C6-C7-O8-H27 -179°; C6-C9-N10-C11 160°; C9-N10-C11-C12 -24°; hydrogen bond N10-H···O8 2.03 Å | 1.44
- 5: C1-C2-C3-C4 -4°; C5-C6-C7-O8 129°; C6-C7-O8-H27 -55°; C6-C9-N10-C11 164°; C9-N10-C11-C12 -18°; hydrogen bond N10-H···O8 2.04 Å | 2.98